Calculated positions (Å) and forces (eV/Å, ±0.009), distorted molecules. Atoms in the order of the SMILES, hydrogens last

## C[S@](=O)C/C(CN)=N/O

Energy above the relaxed shape: 0.246 eV

19
positions, forces
C 1.494 1.588 1.230 0.605 -0.037 0.918
S 1.016 1.752 -0.440 -1.190 0.528 -1.225
O -0.433 2.206 -0.490 1.312 -0.429 0.322
C 1.042 -0.007 -0.902 -0.964 0.138 -1.175
C 0.081 -0.828 -0.105 -2.089 1.428 -2.011
C -1.407 -0.803 -0.409 0.180 -1.396 -1.451
N -1.683 -0.128 -1.678 -0.274 0.566 0.089
N 0.553 -1.478 0.834 1.258 -2.078 2.552
O -0.437 -2.246 1.539 0.428 0.570 -0.460
H 1.575 2.601 1.628 -0.165 -0.143 0.040
H 2.491 1.128 1.266 -0.270 0.088 -0.093
H 0.796 0.978 1.796 -0.110 0.068 0.040
H 2.035 -0.383 -0.778 0.696 -0.078 0.104
H 0.761 -0.006 -1.997 0.219 -0.061 1.246
H -1.749 -1.866 -0.515 0.405 0.807 0.176
H -1.929 -0.418 0.434 -0.399 0.512 0.837
H -1.642 0.880 -1.526 0.302 -0.182 0.023
H -2.642 -0.281 -1.966 0.098 -0.354 0.103
H 0.117 -2.724 2.162 -0.042 0.055 -0.035

Bond to hydrogen, length, relaxed length, force on H away from its neighbour:
C1–H10 1.091 1.087 -0.130
C1–H11 1.099 1.089 -0.285
C1–H12 1.086 1.087 0.053
C4–H13 1.069 1.089 0.686
C4–H14 1.130 1.088 -1.261
C6–H15 1.122 1.091 -0.905
C6–H16 1.064 1.095 1.045
N7–H17 1.020 1.013 -0.164
N7–H18 1.013 1.010 -0.069
O9–H19 0.961 0.959 -0.074

## CN(C)[C@]1(C(=O)O)C[C@H](N)OO1

Energy above the relaxed shape: 0.466 eV

24
positions, forces
C -0.251 -2.002 1.140 -1.661 0.148 -1.515
N 0.217 -1.296 -0.073 0.547 0.208 0.177
C 1.563 -1.809 -0.450 -0.810 -0.815 2.652
C 0.195 0.155 0.064 1.145 -0.910 0.069
C 1.259 0.634 1.105 -1.070 -0.214 3.368
O 1.059 0.497 2.345 0.812 0.436 -4.122
O 2.382 1.142 0.604 0.061 -0.281 1.710
C -1.171 0.709 0.332 -0.874 -0.490 1.241
C -1.261 1.874 -0.595 -1.310 1.240 -0.266
N -2.251 1.613 -1.608 0.236 1.512 -0.884
O 0.059 2.048 -1.067 0.780 0.792 -0.462
O 0.560 0.703 -1.235 -0.347 -0.431 0.646
H 0.389 -1.918 1.973 0.893 0.363 1.058
H -0.309 -3.050 0.856 -0.141 -0.071 0.067
H -1.278 -1.648 1.408 0.939 -0.337 -0.170
H 1.945 -1.293 -1.261 0.560 0.924 -1.716
H 2.295 -1.688 0.407 -0.616 -0.349 -0.746
H 1.427 -2.873 -0.690 0.269 0.396 0.092
H 2.283 1.203 -0.331 -0.238 0.102 -1.378
H -1.304 1.012 1.376 0.200 -0.175 -0.217
H -1.957 -0.024 0.096 0.408 0.213 0.009
H -1.497 2.865 -0.108 0.293 -1.091 -0.467
H -2.236 2.407 -2.294 -0.106 -1.180 0.828
H -2.024 0.765 -2.113 0.027 0.014 0.025

Bond to hydrogen, length, relaxed length, force on H away from its neighbour:
C1–H13 1.054 1.095 1.408
C1–H14 1.087 1.088 0.058
C1–H15 1.119 1.086 -1.009
C3–H16 1.034 1.086 2.013
C3–H17 1.134 1.098 -0.999
C3–H18 1.099 1.087 -0.437
O7–H19 0.942 0.967 1.399
C8–H20 1.095 1.086 -0.280
C8–H21 1.100 1.086 -0.435
C9–H22 1.129 1.089 -1.220
N10–H23 1.049 1.012 -1.436
N10–H24 1.013 1.011 -0.018

## C/N=C(\CCC(=O)O)OC(F)(F)F

Energy above the relaxed shape: 7.699 eV

21
positions, forces
C 2.406 0.391 0.682 -3.419 7.900 -2.644
N 1.652 -0.657 0.353 -7.791 -3.986 -5.970
C 0.441 -0.479 -0.468 8.353 5.241 4.749
C -0.215 0.988 -1.029 18.193 -5.291 -1.868
C -1.304 1.105 -0.531 -22.958 -0.069 4.696
C -1.539 1.219 0.962 -0.760 1.033 -0.062
O -0.619 1.514 1.644 1.494 0.191 1.603
O -2.822 1.152 1.460 0.595 0.642 2.221
O -0.245 -1.439 -0.935 -3.105 -3.884 -2.640
C -0.046 -2.723 -0.742 4.803 -4.843 4.171
F 1.257 -3.293 -1.110 -2.660 2.228 -0.378
F 0.071 -2.983 0.665 -1.323 0.691 -2.445
F -0.890 -3.605 -1.249 -0.124 2.165 0.057
H 2.911 1.113 -0.197 -1.676 -1.691 1.764
H 3.164 0.190 1.231 4.948 -1.988 3.565
H 1.700 1.026 1.355 1.457 -0.070 -1.030
H 0.503 1.653 -0.658 1.223 1.322 0.663
H 0.030 0.883 -1.992 -0.292 -0.049 -4.009
H -2.088 0.117 -0.825 1.842 2.477 0.583
H -1.949 1.934 -1.026 0.725 -0.938 0.953
H -2.811 1.436 2.507 0.476 -1.083 -3.978

Bond to hydrogen, length, relaxed length, force on H away from its neighbour:
C1–H14 1.245 1.091 -2.907
C1–H15 0.957 1.085 6.380
C1–H16 1.164 1.089 -1.518
C4–H17 1.047 1.086 1.914
C4–H18 0.999 1.091 3.797
C5–H19 1.295 1.088 -3.137
C5–H20 1.161 1.092 -1.479
O8–H21 1.085 0.966 -4.118

## CC(=O)O/C=C/C=C\C=C\CF

Energy above the relaxed shape: 1.046 eV

23
positions, forces
C -2.490 1.765 3.968 -0.315 1.939 0.685
C -2.761 1.563 2.546 2.553 -1.335 -0.644
O -3.758 1.731 1.968 -3.069 0.756 -1.226
O -1.649 1.065 1.893 0.423 -0.298 -0.198
C -1.764 0.702 0.543 -0.891 0.751 1.494
C -0.690 0.220 -0.086 0.757 0.206 3.074
C -0.767 -0.111 -1.414 2.018 -1.497 -4.164
C 0.327 -0.593 -2.177 -4.494 0.952 0.212
C 1.601 -0.876 -1.725 0.555 -0.184 1.624
C 2.544 -1.443 -2.443 -0.093 -0.305 -3.265
C 3.906 -1.721 -2.053 1.348 -2.982 -0.213
F 4.077 -1.581 -0.732 0.437 1.901 2.530
H -1.685 2.557 4.035 -0.814 -1.062 0.294
H -2.201 0.832 4.416 0.330 -0.166 0.300
H -3.451 2.142 4.400 1.044 -0.305 -0.106
H -2.774 0.853 0.145 0.627 -0.047 -0.067
H 0.236 0.028 0.529 -1.096 0.444 -0.880
H -1.709 0.015 -1.972 0.494 -0.001 0.518
H 0.056 -0.839 -3.190 0.241 0.019 -0.338
H 1.761 -0.731 -0.684 0.491 0.349 0.699
H 2.309 -1.683 -3.517 0.311 0.296 1.039
H 4.700 -1.240 -2.643 -0.384 0.359 0.274
H 4.155 -2.807 -2.036 -0.469 0.212 -1.644

Bond to hydrogen, length, relaxed length, force on H away from its neighbour:
C1–H13 1.131 1.088 -1.305
C1–H14 1.075 1.087 0.358
C1–H15 1.119 1.083 -1.040
C5–H16 1.096 1.079 -0.560
C6–H17 1.128 1.081 -1.455
C7–H18 1.102 1.083 -0.685
C8–H19 1.077 1.082 0.253
C9–H20 1.063 1.081 0.806
C10–H21 1.125 1.084 -1.120
C11–H22 1.100 1.092 -0.267
C11–H23 1.114 1.091 -0.336